Calculated conformers (isolated molecules, atoms numbered as in the SMILES, hydrogens last, machine-learned potential, ±0.1 kcal/mol):

Clc1cccc2c(Cc3ccc4nsnc4c3)cccc12

conformer	shape	energy above the lowest (kcal/mol)
1	C6-C7-C8-C9 -69°; C7-C8-C9-C10 -44°	0.00
2	C6-C7-C8-C9 -73°; C7-C8-C9-C10 167°	0.03
3	C6-C7-C8-C9 173°; C7-C8-C9-C10 -78°	0.71
4	C6-C7-C8-C9 -172°; C7-C8-C9-C10 71°	0.72

Clc1ccccc1/C=C\[C@H]1CCCS1

conformer	shape	energy above the lowest (kcal/mol)
1	C6-C7-C8-C9 46°; C8-C9-C10-C11 135°	0.00
2	C6-C7-C8-C9 46°; C8-C9-C10-C11 139°	0.81
3	C6-C7-C8-C9 -51°; C8-C9-C10-C11 123°	1.24
4	C6-C7-C8-C9 -51°; C8-C9-C10-C11 122°	1.88
5	C6-C7-C8-C9 -116°; C8-C9-C10-C11 124°	2.66

Clc1ccccc1O[C@]12CCCC[C@H]1CC[C@@H]1SCS[C@H]12

conformer	shape	energy above the lowest (kcal/mol)
1	C6-C7-O8-C9 77°; C7-O8-C9-C10 -72°; O8 on C9 axial; C21 on C9 equatorial; C15 on C14 axial; O8 on C9 equatorial; C10 on C9 axial; C13 on C14 equatorial; S18 on C17 equatorial; S20 on C21 equatorial	0.00
2	C6-C7-O8-C9 -59°; C7-O8-C9-C10 -149°; O8 on C9 axial; C21 on C9 equatorial; C15 on C14 axial; O8 on C9 equatorial; C10 on C9 axial; C13 on C14 equatorial; S18 on C17 equatorial; S20 on C21 equatorial	1.19
3	C6-C7-O8-C9 -41°; C7-O8-C9-C10 -20°; O8 on C9 axial; C21 on C9 equatorial; C15 on C14 axial; O8 on C9 equatorial; C10 on C9 axial; C13 on C14 equatorial; S18 on C17 equatorial; S20 on C21 equatorial	2.06
4	C6-C7-O8-C9 -9°; C7-O8-C9-C10 -175°; O8 on C9 axial; C21 on C9 equatorial; C15 on C14 axial; O8 on C9 equatorial; C10 on C9 axial; C13 on C14 equatorial; S18 on C17 equatorial; S20 on C21 equatorial	2.09
5	C6-C7-O8-C9 -110°; C7-O8-C9-C10 121°; O8 on C9 axial; C21 on C9 equatorial; C15 on C14 axial; O8 on C9 equatorial; C10 on C9 axial; C13 on C14 equatorial; S18 on C17 equatorial; S20 on C21 equatorial	4.41

Clc1ccccc1O[C@]12CCCC[C@@H]1CC[C@H]1SCS[C@H]12

conformer	shape	energy above the lowest (kcal/mol)
1	C6-C7-O8-C9 52°; C7-O8-C9-C10 -80°; O8 on C9 axial; C21 on C9 equatorial; C15 on C14 equatorial; O8 on C9 axial; C10 on C9 equatorial; C13 on C14 equatorial; S18 on C17 equatorial; S20 on C21 axial	0.00
2	C6-C7-O8-C9 1°; C7-O8-C9-C10 -60°; O8 on C9 axial; C21 on C9 equatorial; C15 on C14 equatorial; O8 on C9 axial; C10 on C9 equatorial; C13 on C14 equatorial; S18 on C17 equatorial; S20 on C21 axial	0.21
3	C6-C7-O8-C9 109°; C7-O8-C9-C10 4°; O8 on C9 axial; C21 on C9 equatorial; C15 on C14 equatorial; O8 on C9 axial; C10 on C9 equatorial; C13 on C14 equatorial; S18 on C17 equatorial; S20 on C21 axial	3.32
4	C6-C7-O8-C9 -109°; C7-O8-C9-C10 -122°; O8 on C9 axial; C21 on C9 equatorial; C15 on C14 equatorial; O8 on C9 axial; C10 on C9 equatorial; C13 on C14 equatorial; S18 on C17 equatorial; S20 on C21 axial	3.67
5	C6-C7-O8-C9 19°; C7-O8-C9-C10 -68°	5.57